## Bond dissociation enthalpies, calculated (isolated molecules, 298.15 K, some bonds left out, ±2 kJ/mol)

### CCc1cnc(C)nc1

bond: radicals formed | bond dissociation enthalpy (kJ/mol)
C-H: CCc1[c]nc(C)nc1 + hydrogen atom, [H] | 441.1
C-C: ethyl radical, [CH2]C + Cc1nc[c]cn1 | 436.6
C-C: CCc1cn[c]nc1 + methyl radical, [CH3] | 429.5
C-H: [CH2]Cc1cnc(C)nc1 + hydrogen atom, [H] | 426.1
C-H: [CH2]c1ncc(CC)cn1 + hydrogen atom, [H] | 385.7
C-H: C[CH]c1cnc(C)nc1 + hydrogen atom, [H] | 368.1
C-C: methyl radical, [CH3] + [CH2]c1cnc(C)nc1 | 327.2

### CNCO

O-H: CNC[O] + hydrogen atom, [H] | 438.4
N-H: C[N]CO + hydrogen atom, [H] | 399.9
C-H: CN[CH]O + hydrogen atom, [H] | 394.9
C-H: [CH2]NCO + hydrogen atom, [H] | 385.6
C-O: [CH2]NC + hydroxyl radical, [OH] | 381.9
C-N: C[NH] + [CH2]O | 353.2
C-N: methyl radical, [CH3] + [NH]CO | 344.3

### CCNC(=O)CN(C)C

N-H: CC[N]C(=O)CN(C)C + hydrogen atom, [H] | 462.3
C-H: [CH2]CNC(=O)CN(C)C + hydrogen atom, [H] | 427.5
C-N: ethyl radical, [CH2]C + CN(C)CC([NH])=O | 415.7
C-N: CC[NH] + CN(C)C[C]=O | 409.6
C-H: [CH2]N(C)CC(=O)NCC + hydrogen atom, [H] | 391.6
C-H: C[CH]NC(=O)CN(C)C + hydrogen atom, [H] | 387.1
C-H: CCNC(=O)[CH]N(C)C + hydrogen atom, [H] | 375.7
C-C: methyl radical, [CH3] + [CH2]NC(=O)CN(C)C | 347.7
C-C: CCN[C]=O + [CH2]N(C)C | 340.6
C-N: [CH2]C(=O)NCC + C[N]C | 326.9
C-N: CCNC(=O)C[N]C + methyl radical, [CH3] | 326.4

### CC(C)(O)CC(=O)O

O-H: CC(C)(O)CC([O])=O + hydrogen atom, [H] | 464.6
C-O: CC(C)(O)C[C]=O + hydroxyl radical, [OH] | 461.1
O-H: CC(C)([O])CC(=O)O + hydrogen atom, [H] | 456.9
C-H: [CH2]C(C)(O)CC(=O)O + hydrogen atom, [H] | 431.2
C-O: C[C](C)CC(=O)O + hydroxyl radical, [OH] | 409.5
C-H: CC(C)(O)[CH]C(=O)O + hydrogen atom, [H] | 401.9
C-C: [CH2]C(C)(C)O + O=[C]O | 399.9
C-C: methyl radical, [CH3] + C[C](O)CC(=O)O | 358.2
C-C: C[C](C)O + [CH2]C(=O)O | 352.0

### OCC=NCC(F)(F)F

C-F: OCC=NC[C](F)F + fluorine atom, [F] | 533.0
O-H: [O]CC=NCC(F)(F)F + hydrogen atom, [H] | 453.9
C-H: OC[C]=NCC(F)(F)F + hydrogen atom, [H] | 417.1
C-H: OCC=N[CH]C(F)(F)F + hydrogen atom, [H] | 382.4
C-C: [CH2]O + [CH]=NCC(F)(F)F | 375.9
C-C: [CH2]N=CCO + F[C](F)F | 367.3
C-O: hydroxyl radical, [OH] + [CH2]C=NCC(F)(F)F | 354.5
C-N: [N]=CCO + [CH2]C(F)(F)F | 330.5
C-H: O[CH]C=NCC(F)(F)F + hydrogen atom, [H] | 328.2

### CC(=O)N=CC(N)=O

N-H: CC(=O)N=CC([NH])=O + hydrogen atom, [H] | 488.3
C-H: CC(=O)N=[C]C(N)=O + hydrogen atom, [H] | 430.4
C-H: [CH2]C(=O)N=CC(N)=O + hydrogen atom, [H] | 405.8
C-N: CC(=O)N=C[C]=O + amino radical, [NH2] | 398.6
C-C: [CH]=NC(C)=O + N[C]=O | 366.6
C-N: acetyl radical, C[C]=O + [N]=CC(N)=O | 318.2
C-C: methyl radical, [CH3] + NC(=O)C=N[C]=O | 286.3

### C=CC(=C)OC(F)(F)F

C-F: C=CC(=C)O[C](F)F + fluorine atom, [F] | 531.4
C-C: vinyl radical, [CH]=C + C=[C]OC(F)(F)F | 488.5
C-H: [CH]=C(C=C)OC(F)(F)F + hydrogen atom, [H] | 480.0
C-H: [CH]=CC(=C)OC(F)(F)F + hydrogen atom, [H] | 471.8
C-H: C=[C]C(=C)OC(F)(F)F + hydrogen atom, [H] | 441.4
C-O: C=[C]C=C + [O]C(F)(F)F | 419.1
C-O: C=CC(=C)[O] + F[C](F)F | 334.9

### CC(CCl)C(=O)OO

C-H: [CH2]C(CCl)C(=O)OO + hydrogen atom, [H] | 429.5
C-H: CC([CH]Cl)C(=O)OO + hydrogen atom, [H] | 412.3
O-H: CC(CCl)C(=O)O[O] + hydrogen atom, [H] | 409.9
C-H: C[C](CCl)C(=O)OO + hydrogen atom, [H] | 382.5
C-C: methyl radical, [CH3] + O=C([CH]CCl)OO | 356.0
C-Cl: [CH2]C(C)C(=O)OO + chlorine atom, [Cl] | 354.2
C-O: CC([C]=O)CCl + [O]O | 345.3
C-C: C[CH]C(=O)OO + [CH2]Cl | 336.3
O-O: CC(CCl)C([O])=O + hydroxyl radical, [OH] | 194.6